# Calculated reaction enthalpies from bond strengths (gas phase, 298.15 K, bond dissociation enthalpies in kJ/mol, machine-learned potential, ±2 kJ/mol)

NCc1ncccc1N + Br -> NBr + Cc1ncccc1N: ΔH 90 kJ/mol
  broken: N-C in NCc1ncccc1N 321, Br-H in Br 365
  formed: N-Br in NBr 218, C-H in Cc1ncccc1N 378

FC(F)(F)OC1C=C1 + N -> NC1=CC1OC(F)(F)F + [H][H]: ΔH 30 kJ/mol
  broken: C-H in FC(F)(F)OC1C=C1 463, N-H in N 449
  formed: C-N in NC1=CC1OC(F)(F)F 447, H-H in [H][H] 435